Enthalpies of isomers, computed (isolated molecules, 298.15 K)

C6H7F3O (±0.8 kJ/mol):

isomer: ΔH relative to the lowest isomer listed (kJ/mol)
- CC(=O)C/C=C/C(F)(F)F: 0.0
- CC(=O)C/C=C\C(F)(F)F: 5.4

C11H16O3 (±1 kJ/mol):

- C=C[C@@H](CC(=O)O)C[C@H](C=C)C(C)=O: 0.0
- C=C[C@@H](CC(=O)O)C[C@@H](C=C)C(C)=O: 4.0

C4H7NO2 (±1.4 kJ/mol):

- O=C1CC[C@@H](O)N1: 0.0
- CCC(=O)C(N)=O: 2.2
- N[C@@H]1CCC(=O)O1: 4.9
- C=C(C)NC(=O)O: 5.6
- O=C1C[C@@H](O)CN1: 21.3
- CC(=O)C(=O)CN: 90.8
- O=C1C[C@@H](CO)N1: 97.2
- CN(C)C(=O)C=O: 99.6
- O=C1NC[C@@H]1CO: 101.5
- CO[C@@H]1CC(=O)N1: 123.7
- CO[C@@H]1CNC1=O: 153.0
- O=C1CCCN1O: 162.8

C12H19NSSi (±3 kJ/mol):

- CN(c1ccc2c(c1)CCS2)[Si](C)(C)C: 0.0
- C[Si](C)(C)c1ccc2c(c1)C[C@@H](S)CN2: 29.0
- C#C[C@@H]1C[C@](C)([Si](C)(C)C)[C@@H](C#N)CS1: 239.6

C11H17F2NO3S (±1.2 kJ/mol):

- CC[C@@]1(C(F)F)[C@@H](O)[C@H]2CCCS[C@@H]2[C@H]1[N+](=O)[O-]: 0.0
- CC[C@@]1(C(F)F)[C@@H]([N+](=O)[O-])[C@@H]2SCCC[C@@H]2[C@@H]1O: 7.4
- CC[C@@]1(C(F)F)[C@@H](O)[C@H]2CCCS[C@H]2[C@H]1[N+](=O)[O-]: 12.5
- CC[C@@]1(C(F)F)[C@H](O)[C@@H]2CCCS[C@@H]2[C@@H]1[N+](=O)[O-]: 27.3

C15H17N (±3 kJ/mol):

- CC(C)c1ccc(-c2ccc(N)cc2)cc1: 0.0
- CC(C)(C)c1cccc(-c2ccncc2)c1: 24.6
- C=Cc1ccc2ccc(C(C)(C)C)nc2c1: 41.7
- C=Cc1ccc2ccc(C(C)(C)C)cc2n1: 45.3
- CC(C)c1ccc2ccc(C3CC3)nc2c1: 72.7
- CC(C)c1ccc2ccc(C3CC3)cc2n1: 78.2
- CN(C)c1ccc(Cc2ccccc2)cc1: 80.6
- CN(C)c1ccc2cccc(C3CC3)c2c1: 135.1